Bond dissociation enthalpies (calculated, isolated molecules, 298.15 K, some bonds left out, ±2 kJ/mol)

OCC1CCN(C2CC2)CC1

bond	radicals formed	bond dissociation enthalpy (kJ/mol)
C-O	[OH] + [CH2]C1CCN(C2CC2)CC1	394
C-C	[CH2]O + [CH]1CCN(C2CC2)CC1	360
C-N	OCC1CC[N]CC1 + [CH]1CC1	385
O-H	[O]CC1CCN(C2CC2)CC1 + [H]	437
C-H	O[CH]C1CCN(C2CC2)CC1 + [H]	398
C-H	OC[C]1CCN(C2CC2)CC1 + [H]	409
C-H	OCC1[CH]CN(C2CC2)CC1 + [H]	420
C-H	OCC1C[CH]N(C2CC2)CC1 + [H]	387
C-H	OCC1CCN([C]2CC2)CC1 + [H]	415
C-H	OCC1CCN(C2[CH]C2)CC1 + [H]	460

COC(=O)c1cscc1C(C)=O

bond	radicals formed	bond dissociation enthalpy (kJ/mol)
C-O	[CH3] + CC(=O)c1cscc1C([O])=O	369
C-O	C[O] + CC(=O)c1cscc1[C]=O	414
C-C	CO[C]=O + CC(=O)c1[c]csc1	443
C-C	COC(=O)c1[c]csc1 + C[C]=O	408
C-C	COC(=O)c1cscc1[C]=O + [CH3]	353
C-H	[CH2]OC(=O)c1cscc1C(C)=O + [H]	416
C-H	COC(=O)c1[c]scc1C(C)=O + [H]	495
C-H	COC(=O)c1cs[c]c1C(C)=O + [H]	497
C-H	[CH2]C(=O)c1cscc1C(=O)OC + [H]	400

C=Cc1[nH]ncc1C

bond	radicals formed	bond dissociation enthalpy (kJ/mol)
C-C	[CH]=C + Cc1[c][nH]nc1	518
C-C	C=Cc1[c]cn[nH]1 + [CH3]	462
C-H	[CH]=Cc1[nH]ncc1C + [H]	464
C-H	C=[C]c1[nH]ncc1C + [H]	434
N-H	C=CC1=C(C)C=N[N]1 + [H]	417
C-H	C=Cc1[nH]n[c]c1C + [H]	491
C-H	[CH2]c1cn[nH]c1C=C + [H]	374

CP(C)c1cccs1

bond	radicals formed	bond dissociation enthalpy (kJ/mol)
C-P	[CH3] + C[P]c1cccs1	290
C-P	C[P]C + [c]1cccs1	390
C-H	[CH2]P(C)c1cccs1 + [H]	408
C-H	CP(C)c1[c]ccs1 + [H]	483
C-H	CP(C)c1c[c]cs1 + [H]	483
C-H	CP(C)c1cc[c]s1 + [H]	487

COC(=O)C1CCCC(O)O1

bond	radicals formed	bond dissociation enthalpy (kJ/mol)
C-O	[CH3] + [O]C(=O)C1CCCC(O)O1	367
C-O	C[O] + O=[C]C1CCCC(O)O1	415
C-C	CO[C]=O + OC1CCC[CH]O1	371
C-O	COC(=O)C1CCC[CH]O1 + [OH]	420
C-H	[CH2]OC(=O)C1CCCC(O)O1 + [H]	419
C-H	COC(=O)C1[CH]CCC(O)O1 + [H]	424
C-H	COC(=O)C1C[CH]CC(O)O1 + [H]	417
C-H	COC(=O)C1CC[CH]C(O)O1 + [H]	424
C-H	COC(=O)C1CCC[C](O)O1 + [H]	398
O-H	COC(=O)C1CCCC([O])O1 + [H]	444

C#CC1=CCCC1C(N)=O

bond	radicals formed	bond dissociation enthalpy (kJ/mol)
C-C	[C]#C + NC(=O)C1[C]=CCC1	601
C-C	C#CC1=CCC[CH]1 + N[C]=O	310
C-N	C#CC1=CCCC1[C]=O + [NH2]	420
C-H	[C]#CC1=CCCC1C(N)=O + [H]	535
C-H	C#CC1=[C]CCC1C(N)=O + [H]	480
C-H	C#CC1=C[CH]CC1C(N)=O + [H]	336
C-H	C#CC1=CC[CH]C1C(N)=O + [H]	412
C-H	C#CC1=CCC[C]1C(N)=O + [H]	341
N-H	C#CC1=CCCC1C([NH])=O + [H]	475

COc1nccc(C=O)n1

bond	radicals formed	bond dissociation enthalpy (kJ/mol)
C-O	[CH3] + [O]c1nccc(C=O)n1	340
C-O	C[O] + O=Cc1ccn[c]n1	453
C-C	COc1n[c]ccn1 + [CH]=O	383
C-H	[CH2]Oc1nccc(C=O)n1 + [H]	414
C-H	COc1n[c]cc(C=O)n1 + [H]	449
C-H	COc1nc[c]c(C=O)n1 + [H]	493
C-H	COc1nccc([C]=O)n1 + [H]	392